Computed positions (nm) and forces (kJ/mol/nm, ±9), a distorted molecule. Atoms in the order of the SMILES, hydrogens last

# NC/C=C\CCCl

Energy above the relaxed shape: 738.1 kJ/mol

atom x y z Fx Fy Fz
N1 0.2685 -0.1226 0.0576 -3637 -1130 -3682
C2 0.1307 -0.0347 0.0939 1435 -2401 -3432
C3 0.1298 0.0548 -0.0309 -30881 -20780 7936
C4 0.0194 0.0560 -0.1059 -1994 2619 -1856
C5 -0.1317 -0.0010 -0.0814 4319 30 5441
C6 -0.2094 0.1030 0.0017 -832 -3777 1965
Cl7 -0.3857 0.0263 0.0250 878 86 67
H8 0.2333 -0.2139 -0.0152 711 3714 1040
H9 0.2734 -0.1971 0.1178 630 -1533 3611
H10 0.0332 -0.0919 0.1016 1458 398 75
H11 0.1577 0.0085 0.1847 269 1023 1335
H12 0.1901 0.0950 -0.0425 29469 19703 -6180
H13 0.0209 0.1416 -0.1888 -82 -2069 1301
H14 -0.1223 -0.0927 -0.0050 -337 1558 -2122
H15 -0.1757 -0.0259 -0.1692 -1342 -682 -2357
H16 -0.1799 0.1139 0.1121 -50 350 -2120
H17 -0.2482 0.1780 -0.0545 -15 2889 -1023